Conformers (computed, gas phase, atoms numbered as in the SMILES, hydrogens last, machine-learned potential, ±0.4 kJ/mol)

CO[C@@H]1CSC[C@@H](NC(=O)c2nsc(S(C)(=O)=O)n2)C[C@@H]1C:

conformer: shape | energy above the lowest (kJ/mol)
1: C1-O2-C3-C4 -154°; C6-C7-N8-C9 -151°; C7-N8-C9-O10 3°; N8-C9-C11-N12 -177°; S13-C14-S15-C16 132° | 0.0
2: C1-O2-C3-C4 -165°; C6-C7-N8-C9 -76°; C7-N8-C9-O10 -3°; N8-C9-C11-N12 -10°; S13-C14-S15-C16 -139° | 0.4
3: C1-O2-C3-C4 -60°; C6-C7-N8-C9 -73°; C7-N8-C9-O10 0°; N8-C9-C11-N12 -7°; S13-C14-S15-C16 -141° | 5.8
4: C1-O2-C3-C4 -70°; C6-C7-N8-C9 -80°; C7-N8-C9-O10 2°; N8-C9-C11-N12 4°; S13-C14-S15-C16 141° | 8.4
5: C1-O2-C3-C4 -70°; C6-C7-N8-C9 -81°; C7-N8-C9-O10 1°; N8-C9-C11-N12 176°; S13-C14-S15-C16 122° | 10.3

CO[C@@H]1CSC[C@@H](NC(=O)c2nsc(S(C)(=O)=O)n2)C[C@H]1C:

1: C1-O2-C3-C4 -81°; C6-C7-N8-C9 -154°; C7-N8-C9-O10 4°; N8-C9-C11-N12 11°; S13-C14-S15-C16 141° | 0.0
2: C1-O2-C3-C4 -85°; C6-C7-N8-C9 -83°; C7-N8-C9-O10 -4°; N8-C9-C11-N12 -8°; S13-C14-S15-C16 -140° | 4.7
3: C1-O2-C3-C4 -83°; C6-C7-N8-C9 -77°; C7-N8-C9-O10 -1°; N8-C9-C11-N12 -9°; S13-C14-S15-C16 -140° | 8.5
4: C1-O2-C3-C4 -163°; C6-C7-N8-C9 -76°; C7-N8-C9-O10 -3°; N8-C9-C11-N12 -8°; S13-C14-S15-C16 -138° | 10.2